Conformers (computed, gas phase, atoms numbered as in the SMILES, hydrogens last, ±0.1 kcal/mol)

**CCc1cc(F)cc(/N=C\c2cccc3ccncc23)n1**

conformer: shape | ΔE (kcal/mol)
- 1: C1-C2-C3-C4 -118°; C7-C8-N9-C10 137°; N9-C10-C11-C12 128° | 0.00
- 2: C1-C2-C3-C4 115°; C7-C8-N9-C10 -132°; N9-C10-C11-C12 57° | 0.12
- 3: C1-C2-C3-C4 118°; C7-C8-N9-C10 -128°; N9-C10-C11-C12 59° | 0.13
- 4: C1-C2-C3-C4 109°; C7-C8-N9-C10 129°; N9-C10-C11-C12 -53° | 1.02
- 5: C1-C2-C3-C4 113°; C7-C8-N9-C10 -83°; N9-C10-C11-C12 -51° | 1.31

**Cc1ccc([SiH2]OCS)cc1**

- 1: C4-C5-Si6-O7 128°; C5-Si6-O7-C8 118°; Si6-O7-C8-S9 -74°; O7-C8-S9-H21 -69° | 0.00
- 2: C4-C5-Si6-O7 48°; C5-Si6-O7-C8 53°; Si6-O7-C8-S9 -160°; O7-C8-S9-H21 -70° | 0.66
- 3: C4-C5-Si6-O7 -110°; C5-Si6-O7-C8 59°; Si6-O7-C8-S9 -179°; O7-C8-S9-H21 -70° | 0.85
- 4: C4-C5-Si6-O7 -57°; C5-Si6-O7-C8 -56°; Si6-O7-C8-S9 180°; O7-C8-S9-H21 -72° | 0.90
- 5: C4-C5-Si6-O7 105°; C5-Si6-O7-C8 -58°; Si6-O7-C8-S9 -173°; O7-C8-S9-H21 71° | 0.90

**C=C[C@@H](CC=O)CC(=O)OC**

- 1: C1-C2-C3-C4 121°; C2-C3-C4-C5 -169°; C3-C4-C5-O6 3°; C2-C3-C7-C8 -60°; C3-C7-C8-O9 -14° | 0.00
- 2: C1-C2-C3-C4 -122°; C2-C3-C4-C5 -152°; C3-C4-C5-O6 17°; C2-C3-C7-C8 -180°; C3-C7-C8-O9 88° | 0.36
- 3: C1-C2-C3-C4 127°; C2-C3-C4-C5 -170°; C3-C4-C5-O6 3°; C2-C3-C7-C8 69°; C3-C7-C8-O9 27° | 0.67
- 4: C1-C2-C3-C4 119°; C2-C3-C4-C5 -63°; C3-C4-C5-O6 130°; C2-C3-C7-C8 170°; C3-C7-C8-O9 -11° | 0.73
- 5: C1-C2-C3-C4 119°; C2-C3-C4-C5 -177°; C3-C4-C5-O6 -111°; C2-C3-C7-C8 165°; C3-C7-C8-O9 -24° | 0.79